# Acidities, calculated (isolated molecules, 298.15 K, machine-learned potential, ±0.5 kcal/mol)

## C=CC1CCCCSC1S(C)(=O)=O

ion formed: atom, deprotonation enthalpy (kcal/mol)
C=CC1CCCCS[C-]1S(C)(=O)=O: C, 350.8
C=CC1CCCCSC1S([CH2-])(=O)=O: C, 361.2

## COC1CC(S(C)(=O)=O)C(=O)O1

COC1C[C-](S(C)(=O)=O)C(=O)O1: C, 340.5
[CH2-]S(=O)(=O)C1CC(OC)OC1=O: C, 356.5

## CC(C)c1cnccc1C(N)=O

CC(C)c1cnccc1C([NH-])=O: N, 348.3